**Conformers, calculated (gas phase, atoms numbered as in the SMILES, hydrogens last, ±0.1 kcal/mol)**

**N[C@H]1C[C@]2(NO)CCNC[C@H]2C[C@H]1C=O**

| conformer | shape | ΔE (kcal/mol) |
| --- | --- | --- |
| 1 | H16-N1-C2-C3 -79°; C3-C4-N5-O6 -56°; C4-N5-O6-H22 95°; C12-C13-C14-O15 138°; N1 on C2 axial; N5 on C4 axial; C7 on C4 equatorial; C10 on C11 equatorial; C14 on C13 equatorial; C3 on C4 equatorial; N5 on C4 axial; C12 on C11 equatorial; hydrogen bond O6-H···N1 2.12 Å | 0.00 |
| 2 | H16-N1-C2-C3 167°; C3-C4-N5-O6 -56°; C4-N5-O6-H22 95°; C12-C13-C14-O15 137°; hydrogen bond N5-H···N9 2.23 Å; hydrogen bond O6-H···N1 2.18 Å | 3.23 |
| 3 | H16-N1-C2-C3 177°; C3-C4-N5-O6 74°; C4-N5-O6-H22 -55°; C12-C13-C14-O15 131°; N1 on C2 axial; N5 on C4 axial; C7 on C4 equatorial; C10 on C11 equatorial; C14 on C13 equatorial; C3 on C4 equatorial; N5 on C4 axial; C12 on C11 equatorial; hydrogen bond N1-H···O15 2.17 Å; hydrogen bond O6-H···N1 1.78 Å | 3.49 |
| 4 | H16-N1-C2-C3 74°; C3-C4-N5-O6 -65°; C4-N5-O6-H22 123°; C12-C13-C14-O15 -145°; hydrogen bond N5-H···N9 2.17 Å | 6.74 |
| 5 | H16-N1-C2-C3 47°; C3-C4-N5-O6 -53°; C4-N5-O6-H22 -126°; C12-C13-C14-O15 11°; hydrogen bond N5-H···O15 2.07 Å | 7.28 |

**N[C@H]1C[C@@]2(NO)CCNC[C@H]2C[C@H]1C=O**

| conformer | shape | ΔE (kcal/mol) |
| --- | --- | --- |
| 1 | H16-N1-C2-C3 63°; C3-C4-N5-O6 73°; C4-N5-O6-H22 -128°; C12-C13-C14-O15 -115° | 0.00 |
| 2 | H16-N1-C2-C3 -52°; C3-C4-N5-O6 -67°; C4-N5-O6-H22 125°; C12-C13-C14-O15 111°; hydrogen bond N1-H···O15 2.24 Å | 0.25 |
| 3 | H16-N1-C2-C3 -172°; C3-C4-N5-O6 55°; C4-N5-O6-H22 124°; C12-C13-C14-O15 -127° | 1.16 |
| 4 | H16-N1-C2-C3 53°; C3-C4-N5-O6 66°; C4-N5-O6-H22 -127°; C12-C13-C14-O15 -24° | 2.02 |
| 5 | H16-N1-C2-C3 -54°; C3-C4-N5-O6 55°; C4-N5-O6-H22 124°; C12-C13-C14-O15 93°; hydrogen bond N1-H···O15 2.24 Å | 2.57 |

**N[C@H]1C[C@H]2[C@H](CC[C@H]1/C=C\O)[C@H](NCc1ccoc1)[C@@H]2C(F)F**

| conformer | shape | ΔE (kcal/mol) |
| --- | --- | --- |
| 1 | H24-N1-C2-C3 162°; C7-C8-C9-C10 -174°; C9-C10-O11-H38 -9°; C5-C12-N13-C14 82°; C12-N13-C14-C15 -178°; hydrogen bond O11-H···N1 1.79 Å | 0.00 |
| 2 | H24-N1-C2-C3 163°; C7-C8-C9-C10 -175°; C9-C10-O11-H38 -9°; C5-C12-N13-C14 179°; C12-N13-C14-C15 -54°; hydrogen bond O11-H···N1 1.78 Å | 1.46 |
| 3 | H24-N1-C2-C3 72°; C7-C8-C9-C10 67°; C9-C10-O11-H38 16°; C5-C12-N13-C14 170°; C12-N13-C14-C15 -169°; hydrogen bond O11-H···N1 1.77 Å | 1.94 |
| 4 | H24-N1-C2-C3 70°; C7-C8-C9-C10 71°; C9-C10-O11-H38 13°; C5-C12-N13-C14 175°; C12-N13-C14-C15 -179°; hydrogen bond O11-H···N1 1.76 Å | 4.70 |
| 5 | H24-N1-C2-C3 72°; C7-C8-C9-C10 -146°; C9-C10-O11-H38 -25°; C5-C12-N13-C14 178°; C12-N13-C14-C15 -53°; hydrogen bond O11-H···N1 1.95 Å | 6.77 |

**N[C@H]1C[C@H]2[C@@H](CC[C@@H]1/C=C/O)[C@H](NCc1ccoc1)[C@@H]2C(F)F**

| conformer | shape | ΔE (kcal/mol) |
| --- | --- | --- |
| 1 | H24-N1-C2-C3 -177°; C7-C8-C9-C10 118°; C9-C10-O11-H38 1°; C5-C12-N13-C14 177°; C12-N13-C14-C15 177° | 0.00 |
| 2 | H24-N1-C2-C3 175°; C7-C8-C9-C10 8°; C9-C10-O11-H38 177°; C5-C12-N13-C14 168°; C12-N13-C14-C15 -58° | 1.48 |
| 3 | H24-N1-C2-C3 -52°; C7-C8-C9-C10 117°; C9-C10-O11-H38 0°; C5-C12-N13-C14 175°; C12-N13-C14-C15 175° | 1.52 |
| 4 | H24-N1-C2-C3 65°; C7-C8-C9-C10 -114°; C9-C10-O11-H38 -1°; C5-C12-N13-C14 70°; C12-N13-C14-C15 69° | 2.26 |
| 5 | H24-N1-C2-C3 65°; C7-C8-C9-C10 -113°; C9-C10-O11-H38 -1°; C5-C12-N13-C14 71°; C12-N13-C14-C15 -102° | 2.61 |

**N[C@H]1C[C@@H]2[C@H](CC[C@@H]1/C=C/O)[C@@H](NCc1ccoc1)[C@H]2C(F)F**

| conformer | shape | ΔE (kcal/mol) |
| --- | --- | --- |
| 1 | H24-N1-C2-C3 62°; C7-C8-C9-C10 121°; C9-C10-O11-H38 -179°; C5-C12-N13-C14 -169°; C12-N13-C14-C15 180° | 0.00 |
| 2 | H24-N1-C2-C3 62°; C7-C8-C9-C10 120°; C9-C10-O11-H38 1°; C5-C12-N13-C14 -170°; C12-N13-C14-C15 -178° | 1.07 |
| 3 | H24-N1-C2-C3 61°; C7-C8-C9-C10 119°; C9-C10-O11-H38 179°; C5-C12-N13-C14 -168°; C12-N13-C14-C15 169° | 1.90 |
| 4 | H24-N1-C2-C3 -57°; C7-C8-C9-C10 4°; C9-C10-O11-H38 -1°; C5-C12-N13-C14 -79°; C12-N13-C14-C15 -65° | 2.16 |
| 5 | H24-N1-C2-C3 -53°; C7-C8-C9-C10 119°; C9-C10-O11-H38 0°; C5-C12-N13-C14 -118°; C12-N13-C14-C15 -73° | 2.30 |

**N[C@H]1C[C@H]2C[C@H](C=O)OC[C@@H]([N+](=O)[O-])C[C@H]21**

| conformer | shape | ΔE (kcal/mol) |
| --- | --- | --- |
| 1 | H17-N1-C2-C3 -33°; C5-C6-C7-O8 38°; C10-C11-N12-O13 60° | 0.00 |
| 2 | H17-N1-C2-C3 -179°; C5-C6-C7-O8 37°; C10-C11-N12-O13 -134° | 0.08 |
| 3 | H17-N1-C2-C3 -33°; C5-C6-C7-O8 -118°; C10-C11-N12-O13 -119° | 2.25 |
| 4 | H17-N1-C2-C3 82°; C5-C6-C7-O8 -130°; C10-C11-N12-O13 115° | 4.12 |